Electron affinities of radicals, calculated (isolated molecules, 298.15 K, from a machine-learned potential, ±0.02 eV)

radical,anion,electron affinity (eV)
O=C([C]1CO1)c1ccco1,O=C(c1ccco1)[C-]1CO1,1.754
CP(C)c1nccc([S])n1,CP(C)c1nccc([S-])n1,3.182